Bonds broken and formed (calculated, isolated molecules, 298.15 K, bond dissociation enthalpies in kcal/mol, machine-learned potential, ±0.6 kcal/mol)

FC(F)(F)N1CCC(Cc2ccccc2)C1 + chlorine (ClCl) → FC(F)(F)N1CCC(Cl)C1 + chloromethylbenzene (ClCc1ccccc1): ΔH -19.3 kcal/mol
  broken: C-C in FC(F)(F)N1CCC(Cc2ccccc2)C1 75.9, Cl-Cl in chlorine (ClCl) 57.8
  formed: C-Cl in FC(F)(F)N1CCC(Cl)C1 81.4, C-Cl in chloromethylbenzene (ClCc1ccccc1) 71.6

FC(F)(F)N1CCC(S)C1 + water (O) → ON1CCC(S)C1 + fluoroform (FC(F)F): ΔH 46.4 kcal/mol
  broken: N-C in FC(F)(F)N1CCC(S)C1 94.1, O-H in water (O) 118.6
  formed: N-O in ON1CCC(S)C1 59.7, C-H in fluoroform (FC(F)F) 106.6